Conformers, computed (gas phase, atoms numbered as in the SMILES, hydrogens last, ±0.004 eV):

COC(=O)CO[C@@]1(F)C[C@@H](O)[C@@H](C)[C@@H](S(N)(=O)=O)C1:

conformer: shape, energy above the lowest (eV)
- 1: C1-O2-C3-O4 0°; O2-C3-C5-O6 -180°; C3-C5-O6-C7 -166°; C5-O6-C7-F8 63°; C9-C10-O11-H28 -171°; O6 on C7 equatorial; F8 on C7 axial; O11 on C10 equatorial; C13 on C12 axial; S15 on C14 equatorial, 0.000
- 2: C1-O2-C3-O4 -1°; O2-C3-C5-O6 170°; C3-C5-O6-C7 -92°; C5-O6-C7-F8 43°; C9-C10-O11-H28 -171°; O6 on C7 equatorial; F8 on C7 axial; O11 on C10 equatorial; C13 on C12 axial; S15 on C14 equatorial, 0.009
- 3: C1-O2-C3-O4 0°; O2-C3-C5-O6 174°; C3-C5-O6-C7 -93°; C5-O6-C7-F8 42°; C9-C10-O11-H28 -64°; O6 on C7 equatorial; F8 on C7 axial; O11 on C10 equatorial; C13 on C12 axial; S15 on C14 equatorial, 0.034
- 4: C1-O2-C3-O4 0°; O2-C3-C5-O6 171°; C3-C5-O6-C7 -92°; C5-O6-C7-F8 43°; C9-C10-O11-H28 -168°; O6 on C7 equatorial; F8 on C7 axial; O11 on C10 equatorial; C13 on C12 axial; S15 on C14 equatorial, 0.041
- 5: C1-O2-C3-O4 0°; O2-C3-C5-O6 -179°; C3-C5-O6-C7 168°; C5-O6-C7-F8 -64°; C9-C10-O11-H28 -171°; O6 on C7 equatorial; F8 on C7 axial; O11 on C10 equatorial; C13 on C12 axial; S15 on C14 equatorial, 0.054

COC(=O)CO[C@@]1(F)C[C@@H](O)[C@@H](C)[C@H](S(N)(=O)=O)C1:

- 1: C1-O2-C3-O4 2°; O2-C3-C5-O6 21°; C3-C5-O6-C7 103°; C5-O6-C7-F8 60°; C9-C10-O11-H28 36°; O6 on C7 axial; F8 on C7 equatorial; O11 on C10 axial; C13 on C12 equatorial; S15 on C14 equatorial; hydrogen bond O11-H···O6 2.02 Å, 0.000
- 2: C1-O2-C3-O4 0°; O2-C3-C5-O6 -166°; C3-C5-O6-C7 -105°; C5-O6-C7-F8 -44°; C9-C10-O11-H28 -24°; O6 on C7 axial; F8 on C7 equatorial; O11 on C10 axial; C13 on C12 equatorial; S15 on C14 equatorial; hydrogen bond O11-H···O4 1.82 Å, 0.037
- 3: C1-O2-C3-O4 -2°; O2-C3-C5-O6 -21°; C3-C5-O6-C7 -88°; C5-O6-C7-F8 45°; C9-C10-O11-H28 31°; O6 on C7 axial; F8 on C7 equatorial; O11 on C10 axial; C13 on C12 equatorial; S15 on C14 equatorial; hydrogen bond O11-H···O6 1.97 Å, 0.114
- 4: C1-O2-C3-O4 2°; O2-C3-C5-O6 19°; C3-C5-O6-C7 86°; C5-O6-C7-F8 -41°; C9-C10-O11-H28 44°; O6 on C7 axial; F8 on C7 equatorial; O11 on C10 axial; C13 on C12 equatorial; S15 on C14 equatorial; hydrogen bond O11-H···O6 2.01 Å, 0.127
- 5: C1-O2-C3-O4 6°; O2-C3-C5-O6 64°; C3-C5-O6-C7 60°; C5-O6-C7-F8 -75°; C9-C10-O11-H28 -174°; O6 on C7 axial; F8 on C7 equatorial; O11 on C10 axial; C13 on C12 equatorial; S15 on C14 equatorial, 0.142

COC(=O)CO[C@@]1(F)C[C@@H](O)[C@H](C)[C@@H](S(N)(=O)=O)C1:

- 1: C1-O2-C3-O4 -1°; O2-C3-C5-O6 -179°; C3-C5-O6-C7 94°; C5-O6-C7-F8 66°; C9-C10-O11-H28 -58°; O6 on C7 equatorial; F8 on C7 axial; O11 on C10 equatorial; C13 on C12 equatorial; S15 on C14 equatorial, 0.000
- 2: C1-O2-C3-O4 2°; O2-C3-C5-O6 32°; C3-C5-O6-C7 85°; C5-O6-C7-F8 68°; C9-C10-O11-H28 58°; O6 on C7 equatorial; F8 on C7 axial; O11 on C10 equatorial; C13 on C12 equatorial; S15 on C14 equatorial, 0.020
- 3: C1-O2-C3-O4 2°; O2-C3-C5-O6 8°; C3-C5-O6-C7 94°; C5-O6-C7-F8 63°; C9-C10-O11-H28 56°; O6 on C7 equatorial; F8 on C7 axial; O11 on C10 equatorial; C13 on C12 equatorial; S15 on C14 equatorial, 0.039
- 4: C1-O2-C3-O4 6°; O2-C3-C5-O6 55°; C3-C5-O6-C7 65°; C5-O6-C7-F8 -68°; C9-C10-O11-H28 62°; O6 on C7 equatorial; F8 on C7 axial; O11 on C10 equatorial; C13 on C12 equatorial; S15 on C14 equatorial, 0.095
- 5: C1-O2-C3-O4 5°; O2-C3-C5-O6 47°; C3-C5-O6-C7 71°; C5-O6-C7-F8 -62°; C9-C10-O11-H28 -163°; O6 on C7 equatorial; F8 on C7 axial; O11 on C10 equatorial; C13 on C12 equatorial; S15 on C14 equatorial, 0.097

COC(=O)CO[C@@]1(OC(F)(F)F)CC[C@H](B(O)O)[C@@H](CO)N1:

- 1: C1-O2-C3-O4 0°; O2-C3-C5-O6 174°; C3-C5-O6-C7 164°; C5-O6-C7-O8 170°; O6-C7-O8-C9 -77°; O6 on C7 equatorial; O8 on C7 axial; B16 on C15 equatorial; C20 on C19 equatorial, 0.000
- 2: C1-O2-C3-O4 0°; O2-C3-C5-O6 -171°; C3-C5-O6-C7 -92°; C5-O6-C7-O8 162°; O6-C7-O8-C9 72°; O6 on C7 equatorial; O8 on C7 axial; B16 on C15 equatorial; C20 on C19 equatorial; hydrogen bond N22-H···O4 2.21 Å, 0.028
- 3: C1-O2-C3-O4 0°; O2-C3-C5-O6 13°; C3-C5-O6-C7 94°; C5-O6-C7-O8 -175°; O6-C7-O8-C9 -46°; O6 on C7 equatorial; O8 on C7 axial; B16 on C15 equatorial; C20 on C19 equatorial, 0.054
- 4: C1-O2-C3-O4 -1°; O2-C3-C5-O6 179°; C3-C5-O6-C7 177°; C5-O6-C7-O8 178°; O6-C7-O8-C9 -76°; O6 on C7 equatorial; O8 on C7 axial; B16 on C15 equatorial; C20 on C19 equatorial, 0.067
- 5: C1-O2-C3-O4 -2°; O2-C3-C5-O6 -36°; C3-C5-O6-C7 -101°; C5-O6-C7-O8 -59°; O6-C7-O8-C9 -85°, 0.244

COC(=O)CO[C@@]1(OC(F)(F)F)CC[C@H](B(O)O)[C@H](CO)N1:

- 1: C1-O2-C3-O4 3°; O2-C3-C5-O6 16°; C3-C5-O6-C7 89°; C5-O6-C7-O8 -41°; O6-C7-O8-C9 -142°; O6 on C7 axial; O8 on C7 equatorial; B16 on C15 axial; C20 on C19 equatorial; hydrogen bond O18-H···N22 2.09 Å, 0.000
- 2: C1-O2-C3-O4 0°; O2-C3-C5-O6 12°; C3-C5-O6-C7 94°; C5-O6-C7-O8 -176°; O6-C7-O8-C9 40°; O6 on C7 equatorial; O8 on C7 axial; B16 on C15 equatorial; C20 on C19 axial; hydrogen bond O17-H···O21 1.75 Å, 0.032
- 3: C1-O2-C3-O4 1°; O2-C3-C5-O6 1°; C3-C5-O6-C7 165°; C5-O6-C7-O8 -63°; O6-C7-O8-C9 -70°; O6 on C7 axial; O8 on C7 equatorial; B16 on C15 axial; C20 on C19 equatorial; hydrogen bond O18-H···O21 1.92 Å, 0.069
- 4: C1-O2-C3-O4 1°; O2-C3-C5-O6 -22°; C3-C5-O6-C7 146°; C5-O6-C7-O8 63°; O6-C7-O8-C9 157°; O6 on C7 axial; O8 on C7 equatorial; B16 on C15 axial; C20 on C19 equatorial, 0.144
- 5: C1-O2-C3-O4 -1°; O2-C3-C5-O6 169°; C3-C5-O6-C7 131°; C5-O6-C7-O8 63°; O6-C7-O8-C9 -153°; O6 on C7 axial; O8 on C7 equatorial; B16 on C15 axial; C20 on C19 equatorial; hydrogen bond O21-H···O18 2.12 Å, 0.174

COC(=O)CO[C@@H]1C[C@@H]([C@@H](O)[C@@H]2CNCN2)SCC[C@H]1[N+](=O)[O-]:

- 1: C1-O2-C3-O4 0°; O2-C3-C5-O6 180°; C3-C5-O6-C7 75°; C5-O6-C7-C8 -118°; C8-C9-C10-O11 71°; hydrogen bond O11-H···N16 2.17 Å, 0.000
- 2: C1-O2-C3-O4 0°; O2-C3-C5-O6 3°; C3-C5-O6-C7 75°; C5-O6-C7-C8 -136°; C8-C9-C10-O11 -178°; hydrogen bond N16-H···O11 2.20 Å, 0.046
- 3: C1-O2-C3-O4 0°; O2-C3-C5-O6 174°; C3-C5-O6-C7 74°; C5-O6-C7-C8 -124°; C8-C9-C10-O11 69°, 0.056
- 4: C1-O2-C3-O4 -1°; O2-C3-C5-O6 -3°; C3-C5-O6-C7 -74°; C5-O6-C7-C8 -90°; C8-C9-C10-O11 -178°; hydrogen bond N16-H···O11 2.20 Å, 0.065
- 5: C1-O2-C3-O4 -1°; O2-C3-C5-O6 -4°; C3-C5-O6-C7 178°; C5-O6-C7-C8 -90°; C8-C9-C10-O11 66°, 0.078